## Electron affinities of radicals, calculated (gas phase, 298.15 K, from a machine-learned potential, ±2 kJ/mol)

radical	anion	electron affinity (kJ/mol)
FC(F)(F)C[N]c1cccc(S)c1	FC(F)(F)C[N-]c1cccc(S)c1	225
FC(F)(F)CNc1cccc([S])c1	FC(F)(F)CNc1cccc([S-])c1	242
FC(F)(F)c1cccc([N]CC2CC2)c1	FC(F)(F)c1cccc([N-]CC2CC2)c1	209
FC(F)(F)c1cccc([N]CS)c1	FC(F)(F)c1cccc([N-]CS)c1	235
FC(F)(F)c1cccc(NC[S])c1	FC(F)(F)c1cccc(NC[S-])c1	260
FC[N]c1cccc(-c2ccccc2)c1	FC[N-]c1cccc(-c2ccccc2)c1	214
FC[N]c1cccc(Br)c1	FC[N-]c1cccc(Br)c1	234
FC[N]c1cccc(C2CC2)c1	FC[N-]c1cccc(C2CC2)c1	201